**Calculated reaction enthalpies from bond strengths (isolated molecules, 298.15 K, bond dissociation enthalpies in kcal/mol, ±0.5 kcal/mol)**

C1CCOCC1 + OO → O + OC1CCCCO1: ΔH -72.2 kcal/mol
  broken: H-C in C1CCOCC1 96.0, O-O in OO 50.1
  formed: H-O in O 118.6, C-O in OC1CCCCO1 99.7

C#CC(=O)CCOC + S → COCCC(=O)S + C#C: ΔH -1.9 kcal/mol
  broken: C-C in C#CC(=O)CCOC 115.1, S-H in S 90.9
  formed: C-S in COCCC(=O)S 74.7, C-H in C#C 133.2

C=CCC(=O)CP(C)C + C → C=CCC + CP(C)CC=O: ΔH 10.0 kcal/mol
  broken: C-C in C=CCC(=O)CP(C)C 68.7, C-H in C 104.7
  formed: C-C in C=CCC 75.0, C-H in CP(C)CC=O 88.4

COC=CCCl + S → COC=CS + CCl: ΔH 5.8 kcal/mol
  broken: C-C in COC=CCCl 100.6, S-H in S 90.9
  formed: C-S in COC=CS 86.6, C-H in CCl 99.1

NCS(=O)(=O)NCCO + Cl → NCS(=O)(=O)NCCl + CO: ΔH 9.6 kcal/mol
  broken: C-C in NCS(=O)(=O)NCCO 84.0, Cl-H in Cl 103.0
  formed: C-Cl in NCS(=O)(=O)NCCl 81.4, C-H in CO 96.0

CC(CC#N)N(C)C + CCl → C + CN(C)C(CCl)CC#N: ΔH -2.8 kcal/mol
  broken: H-C in CC(CC#N)N(C)C 102.2, C-Cl in CCl 83.6
  formed: H-C in C 104.7, C-Cl in CN(C)C(CCl)CC#N 83.9